**Conformers (calculated, gas phase, atoms numbered as in the SMILES, hydrogens last, ±0.4 kJ/mol)**

O=[N+]([O-])C(O)(O)Cc1cccs1:

conformer: shape | energy above the lowest (kJ/mol)
1: O1-N2-C4-O5 -7°; N2-C4-O5-H13 14°; N2-C4-O6-H14 87°; N2-C4-C7-C8 -54°; C4-C7-C8-C9 100°; hydrogen bond O5-H···O1 1.90 Å | 0.0
2: O1-N2-C4-O5 126°; N2-C4-O5-H13 -86°; N2-C4-O6-H14 -13°; N2-C4-C7-C8 57°; C4-C7-C8-C9 76°; hydrogen bond O6-H···O1 1.89 Å | 2.4
3: O1-N2-C4-O5 -92°; N2-C4-O5-H13 162°; N2-C4-O6-H14 53°; N2-C4-C7-C8 -168°; C4-C7-C8-C9 96° | 4.4
4: O1-N2-C4-O5 -149°; N2-C4-O5-H13 -51°; N2-C4-O6-H14 -164°; N2-C4-C7-C8 172°; C4-C7-C8-C9 80° | 6.0
5: O1-N2-C4-O5 81°; N2-C4-O5-H13 89°; N2-C4-O6-H14 47°; N2-C4-C7-C8 -87°; C4-C7-C8-C9 89° | 6.6

19
O=[N+]([O-])C(O)(O)Cc1cccs1 conformer 1, 0.0 kJ/mol
O 1.5326 -0.2218 -1.8856
N 1.2536 -1.0579 -1.0345
O 0.7360 -2.1334 -1.2347
C 1.5651 -0.6858 0.4642
O 2.2479 0.4997 0.4368
O 2.3215 -1.6855 1.0085
C 0.2257 -0.6313 1.1835
C -0.7608 0.2780 0.5276
C -1.7943 -0.0818 -0.2939
C -2.5242 1.0327 -0.7883
C -2.0289 2.2194 -0.3308
S -0.6779 1.9889 0.6932
H 2.1484 0.8648 -0.4571
H 3.2432 -1.4855 0.8147
H -0.1728 -1.6429 1.2202
H 0.4572 -0.3167 2.2006
H -2.0158 -1.1111 -0.5350
H -3.3731 0.9564 -1.4492
H -2.3839 3.2139 -0.5403

19
O=[N+]([O-])C(O)(O)Cc1cccs1 conformer 2, 2.4 kJ/mol
O 1.6902 -1.2436 -1.3632
N 1.8158 -0.0881 -0.9740
O 2.0495 0.8759 -1.6669
C 1.6262 0.1736 0.5675
O 2.7317 0.8323 1.0292
O 1.4922 -1.0551 1.1547
C 0.4152 1.0828 0.7155
C -0.8225 0.5164 0.0981
C -1.6272 -0.4779 0.5874
C -2.7019 -0.7976 -0.2843
C -2.6920 -0.0393 -1.4207
S -1.3822 1.0577 -1.4343
H 3.3901 0.1672 1.2546
H 1.3427 -1.6936 0.4389
H 0.6722 2.0508 0.2903
H 0.2826 1.2078 1.7895
H -1.4500 -0.9560 1.5390
H -3.4472 -1.5495 -0.0776
H -3.3856 -0.0639 -2.2436

19
O=[N+]([O-])C(O)(O)Cc1cccs1 conformer 3, 4.4 kJ/mol
O -2.1436 0.5004 2.6818
N -2.5068 0.6069 1.5273
O -3.6234 0.9191 1.1508
C -1.4658 0.3738 0.4017
O -0.9954 1.6590 0.2010
O -2.1250 -0.1477 -0.6741
C -0.4000 -0.6067 0.8640
C 0.7530 -0.6214 -0.0895
C 1.9246 0.0812 0.0322
C 2.8112 -0.1237 -1.0599
C 2.2934 -0.9807 -1.9881
S 0.7335 -1.5274 -1.5497
H -0.1531 1.5838 -0.2653
H -2.8648 0.4406 -0.8716
H -0.0530 -0.2888 1.8429
H -0.8580 -1.5893 0.9612
H 2.1463 0.7010 0.8892
H 3.7832 0.3354 -1.1471
H 2.7437 -1.3156 -2.9069

19
O=[N+]([O-])C(O)(O)Cc1cccs1 conformer 4, 6.0 kJ/mol
O 0.3522 1.6432 3.1200
N 0.4138 2.1809 2.0327
O 0.6576 3.3574 1.8251
C 0.1180 1.3282 0.7702
O 0.8658 1.8325 -0.2549
O -1.2427 1.5348 0.6247
C 0.5075 -0.1204 1.0168
C 0.0448 -0.9914 -0.1098
C 0.6262 -1.1840 -1.3329
C -0.1242 -2.0510 -2.1723
C -1.2696 -2.4950 -1.5758
S -1.4327 -1.8711 0.0086
H 0.6974 2.7829 -0.2884
H -1.5809 0.8546 0.0297
H 1.5908 -0.1697 1.1112
H 0.0677 -0.4307 1.9603
H 1.5533 -0.7102 -1.6177
H 0.1713 -2.3322 -3.1708
H -2.0163 -3.1589 -1.9766

O=[N+]([O-])CC(O)(O)CO:

1: O1-N2-C4-C5 52°; N2-C4-C5-O6 59°; C4-C5-O6-H12 -165°; C4-C5-O7-H13 42°; C4-C5-C8-O9 63°; hydrogen bond O7-H···O1 1.92 Å | 0.0
2: O1-N2-C4-C5 52°; N2-C4-C5-O6 -70°; C4-C5-O6-H12 54°; C4-C5-O7-H13 166°; C4-C5-C8-O9 -176°; hydrogen bond O6-H···O1 2.02 Å | 0.8
3: O1-N2-C4-C5 126°; N2-C4-C5-O6 66°; C4-C5-O6-H12 -42°; C4-C5-O7-H13 156°; C4-C5-C8-O9 62°; hydrogen bond O6-H···O3 1.95 Å | 1.8
4: O1-N2-C4-C5 73°; N2-C4-C5-O6 168°; C4-C5-O6-H12 159°; C4-C5-O7-H13 69°; C4-C5-C8-O9 -167°; hydrogen bond O6-H···O9 2.12 Å | 5.1
5: O1-N2-C4-C5 -109°; N2-C4-C5-O6 174°; C4-C5-O6-H12 -81°; C4-C5-O7-H13 -160°; C4-C5-C8-O9 175°; hydrogen bond O7-H···O9 2.17 Å | 8.2

16
O=[N+]([O-])CC(O)(O)CO conformer 1, 0.0 kJ/mol
O 0.6928 2.3937 -0.8073
N -0.4711 2.0351 -0.6309
O -1.4129 2.7870 -0.4967
C -0.7332 0.5676 -0.6040
C 0.1856 -0.1360 0.3886
O -0.0755 0.4584 1.6345
O 1.5348 -0.0489 0.0433
C -0.1365 -1.6242 0.4216
O 0.1007 -2.2360 -0.8238
H -0.5560 0.1936 -1.6079
H -1.7718 0.4513 -0.3184
H 0.6421 0.2097 2.2238
H 1.6966 0.8550 -0.2640
H -1.1867 -1.7678 0.6638
H 0.4686 -2.0683 1.2181
H 1.0225 -2.0702 -1.0407

16
O=[N+]([O-])CC(O)(O)CO conformer 2, 0.8 kJ/mol
O 2.6468 -0.4313 -0.1806
N 1.9211 -0.3045 -1.1621
O 2.2949 0.0317 -2.2672
C 0.4716 -0.6147 -0.9803
C -0.0938 0.1396 0.2147
O 0.3976 -0.3415 1.4351
O 0.2334 1.4835 0.0117
C -1.6047 -0.0363 0.2976
O -2.1006 0.7555 1.3554
H 0.4064 -1.6875 -0.8194
H -0.0162 -0.3201 -1.9023
H 1.3614 -0.3230 1.3780
H -0.2984 1.9905 0.6359
H -2.0673 0.3308 -0.6151
H -1.8478 -1.0922 0.4337
H -1.7044 0.4195 2.1650

16
O=[N+]([O-])CC(O)(O)CO conformer 3, 1.8 kJ/mol
O -1.0857 -1.5261 -2.4108
N -0.8121 -1.5701 -1.2303
O -1.4060 -2.2528 -0.3956
C 0.3328 -0.7548 -0.7362
C -0.1039 0.1327 0.4237
O -0.4553 -0.5771 1.5628
O -1.1920 0.8939 -0.0699
C 1.0341 1.0644 0.8198
O 1.3864 1.9249 -0.2359
H 1.0919 -1.4570 -0.4023
H 0.6827 -0.1591 -1.5701
H -0.9736 -1.3419 1.2741
H -1.7083 1.1577 0.6975
H 0.7095 1.6092 1.7109
H 1.9178 0.4843 1.0767
H 0.5817 2.3720 -0.5143

16
O=[N+]([O-])CC(O)(O)CO conformer 4, 5.1 kJ/mol
O 1.6200 1.9439 0.0128
N 0.8398 1.7035 0.9235
O 1.0647 1.8656 2.1105
C -0.4863 1.1517 0.5403
C -0.3558 -0.3041 0.0997
O -1.6737 -0.7576 0.0415
O 0.4082 -1.0491 1.0165
C 0.3288 -0.5021 -1.2473
O 0.1115 -1.8374 -1.6694
H -1.1243 1.2120 1.4156
H -0.8698 1.7659 -0.2681
H -1.6585 -1.5310 -0.5384
H -0.1009 -1.1367 1.8279
H -0.1342 0.1429 -1.9897
H 1.3873 -0.2638 -1.1721
H 0.6431 -2.4036 -1.1034